## Vibrations (calculated, isolated molecules, harmonic)

### N#Cc1ccnc(C#N)c1C#Cc1cccc(NN)c1, C15H9N5

Frequencies (harmonic, cm-1): 13, 19, 40, 75, 82, 111, 112, 150, 160, 188, 210, 235, 260, 276, 354, 366, 389, 416, 439, 461, 466, 485, 498, 507, 527, 557, 569, 622, 631, 634, 638, 654, 698, 743, 790, 799, 837, 867, 887, 901, 923, 930, 988, 990, 994, 1012, 1091, 1105, 1149, 1184, 1188, 1241, 1262, 1282, 1289, 1303, 1326, 1339, 1365, 1427, 1455, 1494, 1507, 1542, 1586, 1609, 1631, 1652, 1695, 2277, 2286, 2288, 3175, 3198, 3199, 3203, 3216, 3221, 3452, 3565, 3606
Zero-point energy: 5.698 eV
Entropy at 298.15 K (vibrations below 60 cm^-1 counted as 60): 561.0 J/(mol K)
Rotational constants (GHz): 0.612, 0.180, 0.139

### C=CCC(=O)N[C@]1(F)C[C@H]2C[C@@H](C(N)=O)[C@@H](OCC)C[C@H]21, C15H23FN2O3

Frequencies (harmonic, cm-1): 8, 31, 36, 41, 55, 71, 83, 85, 97, 103, 133, 190, 209, 225, 237, 239, 278, 289, 302, 318, 343, 364, 394, 401, 420, 460, 461, 485, 519, 534, 542, 554, 563, 577, 623, 668, 677, 710, 741, 758, 791, 805, 824, 852, 883, 905, 924, 925, 935, 940, 958, 986, 993, 1012, 1026, 1030, 1060, 1081, 1100, 1117, 1130, 1132, 1139, 1141, 1162, 1168, 1175, 1190, 1206, 1218, 1220, 1247, 1257, 1268, 1274, 1297, 1309, 1314, 1314, 1325, 1339, 1351, 1362, 1374, 1389, 1399, 1403, 1414, 1425, 1447, 1459, 1468, 1477, 1494, 1494, 1508, 1512, 1529, 1532, 1619, 1696, 1746, 1768, 2976, 3000, 3028, 3030, 3037, 3043, 3050, 3062, 3069, 3078, 3089, 3105, 3110, 3128, 3129, 3138, 3144, 3159, 3184, 3239, 3534, 3630, 3696
Zero-point energy: 10.187 eV
Entropy at 298.15 K (vibrations below 60 cm^-1 counted as 60): 640.0 J/(mol K)
Rotational constants (GHz): 0.624, 0.145, 0.131

### C=CCC(=O)N[C@]1(F)C[C@H]2C[C@@H](C(N)=O)[C@@H](OCC)C[C@@H]21, C15H23FN2O3

Frequencies (harmonic, cm-1): 16, 20, 34, 38, 43, 55, 82, 88, 91, 118, 148, 167, 190, 211, 226, 232, 269, 298, 313, 337, 357, 361, 378, 385, 390, 418, 448, 478, 502, 536, 564, 573, 591, 603, 626, 656, 670, 699, 752, 768, 806, 818, 825, 863, 878, 918, 920, 931, 949, 954, 970, 979, 993, 999, 1021, 1028, 1048, 1074, 1084, 1102, 1120, 1125, 1136, 1138, 1162, 1181, 1182, 1192, 1202, 1226, 1230, 1245, 1265, 1275, 1285, 1291, 1304, 1311, 1318, 1325, 1329, 1341, 1346, 1373, 1383, 1396, 1410, 1421, 1436, 1444, 1454, 1476, 1495, 1496, 1499, 1501, 1507, 1532, 1539, 1610, 1689, 1752, 1776, 2996, 3001, 3023, 3037, 3046, 3048, 3049, 3051, 3058, 3061, 3090, 3092, 3105, 3119, 3128, 3135, 3142, 3157, 3183, 3238, 3566, 3600, 3718
Zero-point energy: 10.183 eV
Entropy at 298.15 K (vibrations below 60 cm^-1 counted as 60): 643.0 J/(mol K)
Rotational constants (GHz): 0.485, 0.159, 0.150

### C#C[C@H]1C[C@@H]1[Si](C)(C)C, C8H14Si

Frequencies (harmonic, cm-1): 24, 71, 113, 144, 162, 163, 173, 185, 190, 219, 222, 302, 333, 463, 510, 604, 611, 658, 675, 682, 701, 703, 757, 766, 805, 861, 862, 869, 881, 923, 979, 1039, 1073, 1115, 1149, 1220, 1280, 1289, 1290, 1297, 1400, 1458, 1460, 1460, 1470, 1472, 1478, 1496, 2173, 3027, 3028, 3028, 3108, 3109, 3111, 3112, 3113, 3113, 3139, 3142, 3163, 3236, 3468
Zero-point energy: 5.215 eV
Entropy at 298.15 K (vibrations below 60 cm^-1 counted as 60): 458.8 J/(mol K)
Rotational constants (GHz): 2.340, 0.754, 0.711